# Reaction energies, computed (gas phase, 298.15 K, ±0.03 eV)

reaction	type	heat of reaction (eV)	ΔG (eV)
N#Cc1cnnnc1 + chlorine, ClCl = N#Cc1cnnnc1Cl + hydrogen chloride, Cl	chlorination of the aromatic ring	-1.192	-1.186
N#Cc1cnnnc1 + methane, C = hydrogen cyanide, C#N + Cc1cnnnc1	exchange of groups with methane	0.078	0.016
N#Cc1cnnnc1 + nitric acid, O[N+](=O)[O-] = N#Cc1cnnnc1[N+](=O)[O-] + water, O	nitration of the aromatic ring with nitric acid	-0.777	-0.742
N#Cc1cnnnc1 + water, O = NC(=O)c1cnnnc1	addition of water to the C≡N bond	-0.892	-0.425
N#Cc1conc1N + chlorine, ClCl = N#Cc1c(N)noc1Cl + hydrogen chloride, Cl	chlorination of the aromatic ring	-1.111	-1.093
N#Cc1conc1N + water, O = NC(=O)c1conc1N	addition of water to the C≡N bond	-0.926	-0.426
N#Cc1conc1N + nitric acid, O[N+](=O)[O-] = N#Cc1c(N)noc1[N+](=O)[O-] + water, O	nitration of the aromatic ring with nitric acid	-0.745	-0.695
N#Cc1conc1N + methane, C = hydrogen cyanide, C#N + Cc1conc1N	exchange of groups with methane	0.322	0.295